## Computed bond dissociation enthalpies of CC(C)(C)CNCBr (isolated molecules, 298.15 K, ±1.9 kJ/mol)

bond: radicals formed | bond dissociation enthalpy (kJ/mol)
C-H: [CH2]C(C)(C)CNCBr + [H] | 429.5
N-H: CC(C)(C)C[N]CBr + [H] | 412.5
C-H: CC(C)(C)CN[CH]Br + [H] | 406.8
C-H: CC(C)(C)[CH]NCBr + [H] | 394.1
C-N: [CH2]C(C)(C)C + [NH]CBr | 371.4
C-C: [CH3] + C[C](C)CNCBr | 366.4
C-N: CC(C)(C)C[NH] + [CH2]Br | 365.9
C-C: C[C](C)C + [CH2]NCBr | 340.7
C-Br: [CH2]NCC(C)(C)C + [Br] | 288.5